Computed tautomers (gas phase, 298.15 K, ±0.5 kcal/mol)

tautomer A: tautomer B, ΔH (A to B) (kcal/mol), ΔG (A to B) (kcal/mol)
- C=Cc1ccc[nH]c1=NC(=C)O: C=Cc1cccnc1NC(C)=O, -30.2, -30.5
- C=Cc1ccc[nH]c1=NC(C)=O: C=Cc1cccnc1NC(C)=O, -3.6, -3.5
- C=Cc1cccnc1NC(=C)O: C=Cc1cccnc1NC(C)=O, -17.6, -18.0
- C=Cc1cccnc1N=C(C)O: C=Cc1cccnc1NC(C)=O, -1.9, -2.2
- C=Cc1cccnc1OC(=C)O: C=Cc1cccnc1OC(C)=O, -20.7, -21.7